Enthalpies of isomers, calculated (gas phase, 298.15 K):

C11H9NO (±0.01 eV):

{"isomer": "C#C/C=C\\C(=O)Cc1ccncc1", "enthalpy_above_the_lowest_of_these_ev": 0.089}
{"isomer": "C#C/C=C/C(=O)Cc1ccncc1", "enthalpy_above_the_lowest_of_these_ev": 0.000}

C15H30FNO4SSi (±0.014 eV):

{"isomer": "CO[C@H](O[C@]1(OC)S[C@H](C[Si](C)(C)C)[C@@H]1F)C(C)(C)C/C=N/O", "enthalpy_above_the_lowest_of_these_ev": 0.078}
{"isomer": "CO[C@H](O[C@]1(OC)S[C@@H](C[Si](C)(C)C)[C@H]1F)C(C)(C)C/C=N\\O", "enthalpy_above_the_lowest_of_these_ev": 0.071}
{"isomer": "CO[C@H](O[C@]1(OC)S[C@@H](C[Si](C)(C)C)[C@@H]1F)C(C)(C)C/C=N/O", "enthalpy_above_the_lowest_of_these_ev": 0.042}
{"isomer": "CO[C@H](O[C@]1(OC)S[C@H](C[Si](C)(C)C)[C@H]1F)C(C)(C)C/C=N\\O", "enthalpy_above_the_lowest_of_these_ev": 0.000}

C11H11ClN2O2 (±0.03 eV):

{"isomer": "CC(=O)N[C@H]1C(=O)N[C@H]1c1ccc(Cl)cc1", "enthalpy_above_the_lowest_of_these_ev": 0.939}
{"isomer": "NC[C@H]1C(=O)NC(=O)[C@@H]1c1ccc(Cl)cc1", "enthalpy_above_the_lowest_of_these_ev": 0.188}
{"isomer": "Nc1ccc([C@H]2C(=O)NC(=O)[C@@H]2CCl)cc1", "enthalpy_above_the_lowest_of_these_ev": 0.000}